Conformers of SCO[SiH2]c1cccs1, computed (isolated molecules, atoms numbered as in the SMILES, hydrogens last, machine-learned potential, ±0.1 kcal/mol)

conformer	shape	ΔE (kcal/mol)
1	H10-S1-C2-O3 -67°; S1-C2-O3-Si4 -56°; C2-O3-Si4-C5 -42°; O3-Si4-C5-C6 -95°	0.00
2	H10-S1-C2-O3 72°; S1-C2-O3-Si4 177°; C2-O3-Si4-C5 54°; O3-Si4-C5-C6 -116°	1.97
3	H10-S1-C2-O3 71°; S1-C2-O3-Si4 173°; C2-O3-Si4-C5 -55°; O3-Si4-C5-C6 -67°	2.17
4	H10-S1-C2-O3 -70°; S1-C2-O3-Si4 -156°; C2-O3-Si4-C5 170°; O3-Si4-C5-C6 -77°	3.38
5	H10-S1-C2-O3 72°; S1-C2-O3-Si4 -160°; C2-O3-Si4-C5 166°; O3-Si4-C5-C6 -62°	3.58